**Molecules in contact, computed (gas phase, best geometry found, against the relaxed molecules far apart, from a machine-learned potential, ±0.004 eV)**

pair            energy gained on contact (eV)  closest contact
O with NC(N)=O  0.431                          H···O 1.86 Å

11
O and NC(N)=O, energy gained on contact 0.431 eV
O 0.2099 -0.3051 2.5080
H 0.9226 -0.5728 3.0875
H 0.2613 -0.8957 1.7373
N -0.0110 1.0260 -0.0689
C -0.0794 -0.1973 -0.6696
N -0.4516 -0.1795 -1.9925
O 0.1659 -1.2452 -0.0868
H 0.0676 0.9975 0.9382
H -0.5495 1.7763 -0.4606
H -0.2484 0.6458 -2.5266
H -0.2875 -1.0498 -2.4661